Distorted molecules: computed positions (Å), displacements from the relaxed shape (Å), forces (eV/Å, ±0.009) and work on the way back, half of force times distance (eV); atoms in the order of the SMILES, hydrogens last

CC(C)CC(=O)/C=C\c1ccc(C#N)cc1

31
positions, displacements, forces, work
C -1.35 -2.18 0.07 -0.02 -0.03 0.04 1.55 2.88 -3.42 0.13
C -2.20 -1.05 0.58 0.08 0.05 0.00 -2.30 -1.57 0.76 0.13
C -2.43 -1.23 2.04 0.04 0.06 -0.04 -0.34 -2.45 2.22 0.12
C -1.81 0.32 0.32 -0.03 0.01 0.02 3.28 2.02 -0.68 0.05
C -1.76 0.71 -1.13 0.05 -0.01 0.02 -0.98 0.70 -0.80 0.04
O -2.37 0.08 -1.98 0.05 -0.02 0.02 0.38 0.06 0.14 -0.01
C -1.15 2.05 -1.53 0.01 0.03 -0.01 3.29 -3.60 2.90 0.05
C 0.14 2.39 -1.28 0.01 0.04 0.09 -2.19 0.17 -1.62 0.08
C 1.17 1.52 -0.88 -0.03 0.05 -0.02 2.71 -3.91 1.94 0.16
C 1.21 0.09 -1.11 -0.02 -0.02 0.05 1.12 1.95 1.00 0.01
C 2.26 -0.76 -0.55 0.02 -0.05 0.12 -5.32 0.80 -3.96 0.31
C 3.22 -0.20 0.08 -0.02 -0.04 -0.06 4.36 4.99 4.20 0.27
C 4.30 -0.94 0.63 0.02 0.05 -0.03 1.50 -1.86 1.12 0.05
N 5.10 -1.61 1.15 -0.02 0.06 0.06 -0.94 1.07 -0.82 -0.02
C 3.23 1.25 0.45 0.00 0.04 0.02 -1.23 -3.87 -1.81 0.10
C 2.24 2.01 -0.03 0.02 0.00 0.05 -1.54 0.89 -1.26 0.05
H -1.17 -1.99 -1.09 0.05 0.06 -0.04 -0.50 -0.77 2.17 0.08
H -0.38 -2.03 0.49 -0.04 0.02 0.00 0.71 -0.54 0.45 0.02
H -1.75 -3.12 0.23 -0.05 0.03 -0.01 -0.54 -1.40 0.32 0.01
H -3.18 -1.19 0.12 0.07 0.02 0.03 -0.47 0.02 -0.36 0.02
H -1.48 -1.23 2.60 0.04 -0.06 -0.01 -0.04 0.56 -0.10 0.02
H -2.77 -2.31 2.29 0.07 -0.02 -0.01 0.15 1.57 -0.62 0.01
H -3.15 -0.57 2.54 0.03 -0.01 0.05 0.41 -0.04 -0.48 0.01
H -2.40 1.07 0.83 0.00 0.02 0.01 -0.58 0.03 0.12 0.00
H -0.77 0.55 0.70 0.00 0.09 0.00 -0.80 -0.40 -0.10 0.02
H -1.78 2.65 -1.99 0.05 -0.08 0.00 -2.72 2.84 -2.02 0.18
H 0.43 3.36 -1.63 -0.01 0.01 0.02 0.32 0.81 0.04 0.00
H 0.51 -0.33 -1.78 0.03 -0.01 0.03 -0.68 -0.44 -0.45 0.01
H 2.31 -1.76 -0.84 0.05 0.00 0.06 -0.17 -1.61 -0.27 0.01
H 3.96 1.61 1.07 -0.05 -0.02 0.03 1.68 0.76 1.23 0.03
H 2.26 3.07 0.19 0.04 0.00 0.05 -0.12 0.37 0.15 0.00

Sum of the work: 1.92 eV. Energy above the relaxed shape: 1.92 eV

N#C/C=C\[C@@H]1C[C@@H]1O

15
positions, displacements, forces, work
N -0.71 -0.39 -3.64 -0.18 -0.13 -0.02 2.84 -4.34 7.81 0.05
C -0.36 -0.99 -2.53 0.01 -0.13 0.12 -4.64 10.52 -18.92 1.84
C -0.26 -1.55 -1.46 -0.07 0.05 -0.03 1.44 -10.77 7.64 0.43
C 0.22 -1.09 -0.33 0.16 -0.10 -0.07 -2.60 3.48 5.01 0.56
C -0.03 0.38 0.06 -0.19 -0.08 0.14 4.54 0.65 -10.76 1.21
C 1.04 1.17 0.96 -0.10 0.18 0.00 -3.08 -10.60 4.53 0.80
C -0.41 1.08 1.13 -0.10 0.01 -0.10 -0.49 1.96 5.27 0.23
O -0.77 0.29 2.15 0.01 0.06 -0.09 -3.06 -2.67 3.50 0.25
H -0.39 -2.81 -1.58 -0.14 -0.14 -0.08 0.43 3.31 0.56 0.28
H 0.12 -1.58 0.62 -0.06 0.02 0.00 0.75 -1.30 -0.07 0.04
H -0.12 1.07 -0.90 -0.13 0.01 0.06 -0.03 -1.68 1.60 -0.04
H 1.69 0.28 1.60 0.00 0.04 0.08 -2.19 2.59 -1.56 0.01
H 1.67 1.79 0.68 -0.01 -0.10 -0.04 4.87 6.45 -3.18 0.28
H -0.95 1.94 1.30 -0.16 -0.09 0.13 -1.14 2.11 -1.62 0.11
H -1.77 0.13 2.08 -0.07 0.10 0.02 2.35 0.30 0.20 0.07

Sum of the work: 6.12 eV. Energy above the relaxed shape: 6.18 eV

CC(=O)CC/N=C/c1ccc(C(F)(F)F)cc1

29
positions, displacements, forces, work
C -1.83 -0.77 -4.02 0.00 -0.04 0.01 3.32 1.33 -0.18 0.03
C -1.48 0.49 -3.12 -0.07 0.04 0.07 2.30 -2.04 -5.10 0.30
O -2.26 0.89 -2.36 -0.11 -0.05 0.00 -1.57 1.60 2.66 -0.05
C -0.07 1.11 -3.54 -0.04 0.11 -0.09 -1.13 -6.57 13.43 0.94
C 0.44 1.92 -2.27 -0.03 0.02 0.06 -0.90 -0.99 -1.61 0.04
N 0.88 0.96 -1.24 0.07 -0.12 -0.07 -6.43 3.41 4.50 0.59
C -0.07 1.29 -0.16 -0.14 0.09 -0.02 9.71 -7.37 -0.27 1.01
C 0.29 0.45 1.17 -0.01 0.04 0.10 0.30 0.74 -4.12 0.19
C 1.38 -0.44 1.31 -0.01 0.01 0.12 -0.63 12.17 -21.66 1.24
C 1.49 -1.07 2.24 -0.09 0.11 -0.10 5.77 -15.86 19.25 2.09
C 0.64 -1.13 3.39 -0.04 -0.07 -0.01 -3.24 5.24 -3.67 0.10
C 0.97 -1.85 4.51 0.04 0.00 -0.14 0.01 1.96 7.29 0.51
F 1.14 -3.06 4.27 0.05 0.09 -0.11 0.13 -3.36 0.25 0.16
F -0.18 -1.62 5.60 -0.11 0.12 0.07 2.92 -1.06 -2.75 0.32
F 2.13 -1.44 5.30 0.08 0.01 0.03 -2.48 -0.47 -2.04 0.13
C -0.54 -0.25 3.29 -0.13 -0.05 -0.01 5.05 -3.70 1.65 0.24
C -0.58 0.45 2.16 0.01 -0.08 0.02 -3.60 4.20 -1.02 0.20
H -1.20 -1.62 -3.72 0.04 -0.02 0.01 -0.11 0.29 -0.08 0.01
H -2.81 -1.03 -3.91 0.07 -0.09 -0.02 -2.55 -0.54 0.21 0.07
H -1.57 -0.54 -5.09 0.04 0.01 -0.01 -0.31 -0.17 0.98 0.01
H 0.56 0.20 -3.62 -0.11 0.02 0.00 -0.08 0.64 0.11 -0.01
H -0.04 1.52 -4.32 0.04 -0.04 0.07 -0.17 5.95 -10.53 0.49
H -0.20 2.78 -1.93 0.09 0.13 0.16 -0.10 -1.19 -0.28 0.10
H 1.30 2.38 -2.55 -0.08 -0.02 0.10 2.55 1.37 -0.99 0.17
H -0.86 1.90 -0.13 -0.09 0.00 -0.01 -2.85 2.47 -0.46 -0.13
H 2.06 -0.53 0.29 -0.02 0.00 -0.06 -1.50 0.30 2.88 0.07
H 2.44 -1.88 2.38 0.01 -0.03 -0.06 -2.39 2.16 -0.58 0.03
H -1.01 -0.11 4.19 0.09 0.00 0.07 -1.83 0.35 1.43 0.03
H -1.32 1.27 2.00 0.12 0.07 -0.05 -0.21 -0.87 0.67 0.06

Sum of the work: 8.95 eV. Energy above the relaxed shape: 8.56 eV

COC(=O)[C@@H]1C(=O)NC(=O)[C@@H]1CN

23
positions, displacements, forces, work
C -2.95 -0.06 0.86 -0.09 -0.02 -0.03 2.61 -2.51 3.52 0.15
O -1.87 -0.39 0.03 -0.06 -0.01 0.05 0.32 -0.37 -1.74 0.05
C -1.23 0.68 -0.42 -0.11 0.02 0.06 4.85 -8.95 -2.79 0.44
O -1.35 1.74 -0.11 0.03 -0.07 0.15 -1.71 8.29 1.90 0.17
C 0.20 0.15 -1.33 0.14 -0.09 0.01 -6.65 3.42 -1.71 0.63
C -0.08 -1.34 -1.73 -0.04 -0.12 0.05 -4.23 5.33 -4.18 0.34
O -0.95 -1.78 -2.53 -0.15 -0.09 0.05 3.04 0.52 2.83 0.18
N 0.90 -1.86 -1.07 -0.02 0.06 0.01 -2.40 -4.86 -2.87 0.14
C 1.72 -1.19 -0.42 -0.03 -0.05 -0.12 6.21 1.21 8.59 0.64
O 2.50 -1.64 0.47 -0.09 -0.09 0.01 -0.90 0.27 -2.34 -0.02
C 1.39 0.19 -0.47 -0.02 -0.13 0.12 2.44 4.25 -5.99 0.66
C 1.46 1.11 0.65 -0.02 -0.05 -0.02 2.09 1.21 0.77 0.06
N 0.79 0.52 1.73 0.12 -0.04 0.01 -1.90 -0.10 -1.61 0.12
H -2.42 0.47 1.71 0.01 0.07 -0.08 -1.26 -0.91 -0.18 0.03
H -3.35 -1.10 1.10 0.01 -0.12 -0.02 -0.17 1.99 -0.02 0.12
H -3.52 0.66 0.43 0.03 0.00 0.00 -2.45 1.60 -1.46 0.04
H 0.06 1.02 -2.18 0.02 0.14 0.03 0.78 -2.54 1.69 0.14
H 0.91 -2.79 -1.20 -0.09 0.13 -0.07 1.02 -4.90 0.25 0.37
H 2.21 0.77 -1.24 0.04 0.11 0.05 -1.52 -1.92 1.59 0.10
H 1.05 2.14 0.37 -0.03 -0.01 -0.08 0.30 -1.68 0.46 0.01
H 2.56 1.27 0.84 0.03 0.00 -0.10 -0.82 0.06 0.01 0.01
H 0.52 1.16 2.35 0.08 -0.08 -0.08 -1.38 2.67 2.61 0.27
H 1.19 -0.19 2.23 0.00 -0.01 0.06 1.74 -2.07 0.68 -0.03

Sum of the work: 4.62 eV. Energy above the relaxed shape: 4.64 eV

C1CC([C@@H]2COCO2)C1

21
positions, displacements, forces, work
C 1.49 1.11 1.65 0.01 -0.01 -0.04 -0.85 1.50 1.87 0.05
C 0.53 -0.04 1.44 0.01 0.02 0.01 0.36 -1.48 -0.75 0.02
C -0.22 0.78 0.43 -0.01 -0.05 0.04 -0.19 2.09 -1.21 0.08
C -0.72 0.23 -0.89 0.00 0.03 -0.01 0.27 -1.84 0.79 0.03
C -1.79 -0.86 -0.68 0.02 -0.01 -0.01 -1.04 0.56 0.00 0.01
O -1.55 -1.85 -1.68 -0.02 -0.02 -0.02 0.26 0.54 0.47 0.01
C -0.15 -1.88 -1.68 -0.01 -0.01 0.01 0.58 0.95 -1.55 0.02
O 0.33 -0.53 -1.54 0.01 0.01 0.01 -0.64 -0.47 -0.14 0.01
C 1.05 1.72 0.33 0.00 0.00 0.00 -1.97 1.20 0.68 0.00
H 1.13 1.72 2.51 0.00 -0.02 -0.01 0.39 -0.41 -0.68 -0.01
H 2.52 0.91 1.81 -0.01 0.02 -0.02 1.08 -0.27 0.07 0.01
H 1.01 -0.88 0.93 -0.02 0.00 0.00 0.16 0.06 0.00 0.00
H 0.01 -0.44 2.28 0.07 0.01 0.01 -0.53 -0.18 0.82 0.02
H -1.03 1.37 0.86 0.01 0.00 0.00 -0.03 -0.15 0.19 0.00
H -1.06 0.99 -1.57 0.00 0.02 0.00 -0.06 0.38 -0.14 0.00
H -1.73 -1.30 0.32 -0.01 -0.01 -0.01 0.23 0.01 -0.10 0.00
H -2.82 -0.48 -0.79 -0.01 0.00 0.03 0.53 -0.23 -0.11 0.00
H 0.25 -2.46 -0.88 0.00 0.02 -0.02 0.16 -0.62 0.90 0.02
H 0.20 -2.26 -2.65 0.01 0.01 0.00 -0.15 0.08 0.31 0.00
H 0.88 2.83 0.22 -0.03 0.04 -0.04 0.29 -1.16 0.30 0.03
H 1.67 1.38 -0.42 -0.03 0.00 0.05 1.16 -0.56 -1.71 0.06

Sum of the work: 0.35 eV. Energy above the relaxed shape: 0.35 eV